# Calculated bond dissociation enthalpy by substituent (isolated molecules, 298.15 K, from a machine-learned potential, ±0.6 kcal/mol)

{"substituent": "H", "molecule": "O=[N+]([O-])Cc1ccccc1", "product": "O=[N+]([O-])Cc1[c]cccc1 + [H]", "bond_dissociation_enthalpy_kcal_per_mol": 113.4}
{"substituent": "carboxymethyl", "molecule": "O=C(O)Cc1cccc(C[N+](=O)[O-])c1", "product": "O=C(O)Cc1cc[c]c(C[N+](=O)[O-])c1 + [H]", "bond_dissociation_enthalpy_kcal_per_mol": 113.8}
{"substituent": "propargyl", "molecule": "C#CCc1cccc(C[N+](=O)[O-])c1", "product": "C#CCc1cc[c]c(C[N+](=O)[O-])c1 + [H]", "bond_dissociation_enthalpy_kcal_per_mol": 113.8}
{"substituent": "4-chlorophenyl", "molecule": "O=[N+]([O-])Cc1cccc(-c2ccc(Cl)cc2)c1", "product": "O=[N+]([O-])Cc1[c]ccc(-c2ccc(Cl)cc2)c1 + [H]", "bond_dissociation_enthalpy_kcal_per_mol": 113.8}
{"substituent": "peroxycarboxy", "molecule": "O=C(OO)c1cccc(C[N+](=O)[O-])c1", "product": "O=C(OO)c1cc[c]c(C[N+](=O)[O-])c1 + [H]", "bond_dissociation_enthalpy_kcal_per_mol": 113.9}
{"substituent": "nitrooxy", "molecule": "O=[N+]([O-])Cc1cccc(O[N+](=O)[O-])c1", "product": "O=[N+]([O-])Cc1[c]ccc(O[N+](=O)[O-])c1 + [H]", "bond_dissociation_enthalpy_kcal_per_mol": 114.1}
{"substituent": "methylsulfonyloxy", "molecule": "CS(=O)(=O)Oc1cccc(C[N+](=O)[O-])c1", "product": "CS(=O)(=O)Oc1cc[c]c(C[N+](=O)[O-])c1 + [H]", "bond_dissociation_enthalpy_kcal_per_mol": 114.1}
{"substituent": "nitro", "molecule": "O=[N+]([O-])Cc1cccc([N+](=O)[O-])c1", "product": "O=[N+]([O-])Cc1[c]ccc([N+](=O)[O-])c1 + [H]", "bond_dissociation_enthalpy_kcal_per_mol": 114.2}
{"substituent": "dimethoxyphosphoryloxy", "molecule": "COP(=O)(OC)Oc1cccc(C[N+](=O)[O-])c1", "product": "COP(=O)(OC)Oc1cc[c]c(C[N+](=O)[O-])c1 + [H]", "bond_dissociation_enthalpy_kcal_per_mol": 114.2}
{"substituent": "azido", "molecule": "[N-]=[N+]=Nc1cccc(C[N+](=O)[O-])c1", "product": "[N-]=[N+]=Nc1cc[c]c(C[N+](=O)[O-])c1 + [H]", "bond_dissociation_enthalpy_kcal_per_mol": 114.3}
{"substituent": "amino", "molecule": "Nc1cccc(C[N+](=O)[O-])c1", "product": "Nc1cc[c]c(C[N+](=O)[O-])c1 + [H]", "bond_dissociation_enthalpy_kcal_per_mol": 114.4}